Conformers of CO[C@]1(C(F)(F)F)C[C@@H](C(=O)CC(C)(C)C)[C@H]1S (calculated, isolated molecules, atoms numbered as in the SMILES, hydrogens last, machine-learned potential, ±0.004 eV)

| conformer | shape | energy above the lowest (eV) |
| --- | --- | --- |
| 1 | C1-O2-C3-C4 -62°; O2-C3-C4-F5 -166°; C8-C9-C10-O11 12°; C9-C10-C12-C13 -173°; C10-C12-C13-C14 178° | 0.000 |
| 2 | C1-O2-C3-C4 -62°; O2-C3-C4-F5 -166°; C8-C9-C10-O11 40°; C9-C10-C12-C13 -87°; C10-C12-C13-C14 60° | 0.050 |
| 3 | C1-O2-C3-C4 -62°; O2-C3-C4-F5 -44°; C8-C9-C10-O11 162°; C9-C10-C12-C13 -168°; C10-C12-C13-C14 177° | 0.094 |
| 4 | C1-O2-C3-C4 -62°; O2-C3-C4-F5 -163°; C8-C9-C10-O11 158°; C9-C10-C12-C13 -88°; C10-C12-C13-C14 -178° | 0.116 |
| 5 | C1-O2-C3-C4 67°; O2-C3-C4-F5 -67°; C8-C9-C10-O11 0°; C9-C10-C12-C13 -171°; C10-C12-C13-C14 -64° | 0.127 |